# Bond lengths and angles, calculated (isolated molecules, atoms numbered as in the SMILES, hydrogens last)

## C[C@H]1NC[C@H]([C@H](N)P(C)C)N1

bond: length (Å)
- C1-C2: 1.507
- C2-N3: 1.460
- N3-C4: 1.464
- C4-C5: 1.556
- C5-C6: 1.526
- C6-N7: 1.458
- C6-P8: 1.863
- P8-C9: 1.838
- P8-C10: 1.837
- C5-N11: 1.478
- N11-C2: 1.470
- C1-H12: 1.092
- C1-H13: 1.087
- C1-H14: 1.088
- C2-H15: 1.093
- N3-H16: 1.016
- C4-H17: 1.087
- C4-H18: 1.091
- C5-H19: 1.091
- C6-H20: 1.102
- N7-H21: 1.015
- N7-H22: 1.011
- C9-H23: 1.091
- C9-H24: 1.089
- C9-H25: 1.090
- C10-H26: 1.090
- C10-H27: 1.090
- C10-H28: 1.089
- N11-H29: 1.013

angle: value (degrees)
- C1-C2-N3: 113.1
- C1-C2-N11: 112.2
- N3-C2-N11: 107.3
- C2-N3-C4: 102.9
- N3-C4-C5: 106.3
- C4-C5-C6: 113.0
- C4-C5-N11: 104.8
- C6-C5-N11: 110.4
- C5-C6-N7: 108.3
- C5-C6-P8: 110.0
- N7-C6-P8: 113.6
- C6-P8-C9: 99.3
- C6-P8-C10: 100.5
- C9-P8-C10: 99.0

## C[C@H]1NC[C@](Cl)(C(=O)N([C@H]2CNC[C@@H]2C)C(F)(F)F)S1

bond: length (Å)
- C1-C2: 1.509
- C2-N3: 1.435
- N3-C4: 1.443
- C4-C5: 1.553
- C5-Cl6: 1.816
- C5-C7: 1.538
- C7=O8: 1.215
- C7-N9: 1.382
- N9-C10: 1.484
- C10-C11: 1.552
- C11-N12: 1.462
- N12-C13: 1.462
- C13-C14: 1.535
- C14-C15: 1.518
- N9-C16: 1.416
- C16-F17: 1.337
- C16-F18: 1.319
- C16-F19: 1.341
- C5-S20: 1.800
- S20-C2: 1.875
- C14-C10: 1.539
- C1-H21: 1.089
- C1-H22: 1.089
- C1-H23: 1.088
- C2-H24: 1.089
- N3-H25: 1.015
- C4-H26: 1.087
- C4-H27: 1.086
- C10-H28: 1.087
- C11-H29: 1.086
- C11-H30: 1.091
- N12-H31: 1.013
- C13-H32: 1.088
- C13-H33: 1.095
- C14-H34: 1.090
- C15-H35: 1.090
- C15-H36: 1.090
- C15-H37: 1.092

angle: value (degrees)
- C1-C2-N3: 113.4
- C1-C2-S20: 110.6
- N3-C2-S20: 106.6
- C2-N3-C4: 106.8
- N3-C4-C5: 107.9
- C4-C5-Cl6: 106.3
- C4-C5-C7: 109.8
- C4-C5-S20: 103.9
- Cl6-C5-C7: 108.9
- Cl6-C5-S20: 113.4
- C7-C5-S20: 114.1
- C5-C7-O8: 117.6
- C5-C7-N9: 123.6
- O8-C7-N9: 118.6

## C[C@H]1NC[C@](N)(B(O)O)[C@H]1O

bond: length (Å)
- C1-C2: 1.512
- C2-N3: 1.468
- N3-C4: 1.473
- C4-C5: 1.557
- C5-N6: 1.471
- C5-B7: 1.593
- B7-O8: 1.364
- B7-O9: 1.355
- C5-C10: 1.557
- C10-O11: 1.417
- C10-C2: 1.524
- C1-H12: 1.088
- C1-H13: 1.090
- C1-H14: 1.089
- C2-H15: 1.097
- N3-H16: 1.010
- C4-H17: 1.093
- C4-H18: 1.091
- N6-H19: 1.011
- N6-H20: 1.013
- O8-H21: 0.960
- O9-H22: 0.970
- C10-H23: 1.089
- O11-H24: 0.967

angle: value (degrees)
- C1-C2-N3: 112.4
- C1-C2-C10: 115.7
- N3-C2-C10: 98.6
- C2-N3-C4: 105.6
- N3-C4-C5: 105.1
- C4-C5-N6: 116.3
- C4-C5-B7: 113.9
- C4-C5-C10: 102.1
- N6-C5-B7: 106.5
- N6-C5-C10: 109.0
- B7-C5-C10: 108.8
- C5-B7-O8: 120.7
- C5-B7-O9: 118.8
- O8-B7-O9: 120.4

## C[C@H]1NC[C@@](N)(B(O)O)[C@H]1O

bond: length (Å)
- C1-C2: 1.513
- C2-N3: 1.467
- N3-C4: 1.477
- C4-C5: 1.563
- C5-N6: 1.469
- C5-B7: 1.592
- B7-O8: 1.366
- B7-O9: 1.353
- C5-C10: 1.543
- C10-O11: 1.431
- C10-C2: 1.524
- C1-H12: 1.088
- C1-H13: 1.089
- C1-H14: 1.090
- C2-H15: 1.098
- N3-H16: 1.009
- C4-H17: 1.092
- C4-H18: 1.092
- N6-H19: 1.011
- N6-H20: 1.011
- O8-H21: 0.960
- O9-H22: 0.970
- C10-H23: 1.086
- O11-H24: 0.967

angle: value (degrees)
- C1-C2-N3: 112.2
- C1-C2-C10: 116.4
- N3-C2-C10: 98.5
- C2-N3-C4: 107.6
- N3-C4-C5: 105.1
- C4-C5-N6: 113.3
- C4-C5-B7: 111.3
- C4-C5-C10: 101.0
- N6-C5-B7: 108.7
- N6-C5-C10: 107.6
- B7-C5-C10: 114.8
- C5-B7-O8: 116.6
- C5-B7-O9: 123.8
- O8-B7-O9: 119.6

## C[C@H]1NC[C@@](N)(B(O)O)[C@@H]1O

bond: length (Å)
- C1-C2: 1.514
- C2-N3: 1.475
- N3-C4: 1.462
- C4-C5: 1.535
- C5-N6: 1.462
- C5-B7: 1.602
- B7-O8: 1.360
- B7-O9: 1.352
- C5-C10: 1.557
- C10-O11: 1.421
- C10-C2: 1.537
- C1-H12: 1.089
- C1-H13: 1.090
- C1-H14: 1.090
- C2-H15: 1.095
- N3-H16: 1.011
- C4-H17: 1.099
- C4-H18: 1.090
- N6-H19: 1.013
- N6-H20: 1.012
- O8-H21: 0.962
- O9-H22: 0.974
- C10-H23: 1.094
- O11-H24: 0.961

angle: value (degrees)
- C1-C2-N3: 111.6
- C1-C2-C10: 114.5
- N3-C2-C10: 104.1
- C2-N3-C4: 105.1
- N3-C4-C5: 100.8
- C4-C5-N6: 116.3
- C4-C5-B7: 111.7
- C4-C5-C10: 101.2
- N6-C5-B7: 109.5
- N6-C5-C10: 109.9
- B7-C5-C10: 107.6
- C5-B7-O8: 119.6
- C5-B7-O9: 121.4
- O8-B7-O9: 119.0

## C[C@H]1NC[C@H](NO)[C@H](OCS(N)(=O)=O)[C@H]1[N+](=O)[O-]

bond: length (Å)
- C1-C2: 1.517
- C2-N3: 1.451
- N3-C4: 1.455
- C4-C5: 1.527
- C5-N6: 1.454
- N6-O7: 1.443
- C5-C8: 1.530
- C8-O9: 1.428
- O9-C10: 1.395
- C10-S11: 1.804
- S11-N12: 1.636
- S11=O13: 1.428
- S11=O14: 1.427
- C8-C15: 1.538
- C15-N16: 1.495
- N16=O17: 1.225
- N16-O18: 1.223
- C15-C2: 1.537
- C1-H19: 1.089
- C1-H20: 1.087
- C1-H21: 1.091
- C2-H22: 1.094
- N3-H23: 1.013
- C4-H24: 1.094
- C4-H25: 1.088
- C5-H26: 1.091
- N6-H27: 1.016
- O7-H28: 0.959
- C8-H29: 1.089
- C10-H30: 1.088
- C10-H31: 1.092
- N12-H32: 1.009
- N12-H33: 1.012
- C15-H34: 1.086

angle: value (degrees)
- C1-C2-N3: 110.6
- C1-C2-C15: 111.8
- N3-C2-C15: 114.8
- C2-N3-C4: 112.3
- N3-C4-C5: 112.9
- C4-C5-N6: 108.3
- C4-C5-C8: 111.2
- N6-C5-C8: 112.4
- C5-N6-O7: 107.8
- C5-C8-O9: 108.6
- C5-C8-C15: 112.9
- O9-C8-C15: 106.2
- C8-O9-C10: 115.3
- O9-C10-S11: 115.0